Conformers (computed, gas phase, atoms numbered as in the SMILES, hydrogens last, machine-learned potential, ±0.4 kJ/mol)

**N[C@H]1C=C1c1ccc(Cl)cc1**

| conformer | shape | ΔE (kJ/mol) |
| --- | --- | --- |
| 1 | H12-N1-C2-C3 94°; C3-C4-C5-C6 -6° | 0.0 |
| 2 | H12-N1-C2-C3 -157°; C3-C4-C5-C6 -180° | 2.2 |

**NCC1=CC1**

| conformer | shape | ΔE (kJ/mol) |
| --- | --- | --- |
| 1 | H6-N1-C2-C3 -58°; N1-C2-C3-C4 0° | 0.0 |
| 2 | H6-N1-C2-C3 -58°; N1-C2-C3-C4 -122° | 2.3 |
| 3 | H6-N1-C2-C3 59°; N1-C2-C3-C4 -1° | 4.4 |
| 4 | H6-N1-C2-C3 -56°; N1-C2-C3-C4 -134° | 7.3 |

**NCC1=C[C@H]1c1ccc(N)cc1**

| conformer | shape | ΔE (kJ/mol) |
| --- | --- | --- |
| 1 | H13-N1-C2-C3 57°; N1-C2-C3-C4 0°; C4-C5-C6-C7 -155°; C8-C9-N10-H21 26° | 0.0 |
| 2 | H13-N1-C2-C3 58°; N1-C2-C3-C4 -122°; C4-C5-C6-C7 -162°; C8-C9-N10-H21 156° | 0.9 |
| 3 | H13-N1-C2-C3 59°; N1-C2-C3-C4 134°; C4-C5-C6-C7 -156°; C8-C9-N10-H21 27° | 1.6 |
| 4 | H13-N1-C2-C3 178°; N1-C2-C3-C4 1°; C4-C5-C6-C7 28°; C8-C9-N10-H21 -156° | 3.9 |
| 5 | H13-N1-C2-C3 -60°; N1-C2-C3-C4 4°; C4-C5-C6-C7 25°; C8-C9-N10-H21 -156° | 4.0 |

**NC[C@H]1C=C1B(O)O**

| conformer | shape | ΔE (kJ/mol) |
| --- | --- | --- |
| 1 | H9-N1-C2-C3 178°; N1-C2-C3-C4 -125°; C4-C5-B6-O7 -54°; C5-B6-O7-H15 179°; C5-B6-O8-H16 1°; hydrogen bond O8-H···N1 1.90 Å | 0.0 |
| 2 | H9-N1-C2-C3 60°; N1-C2-C3-C4 -142°; C4-C5-B6-O7 -30°; C5-B6-O7-H15 -1°; C5-B6-O8-H16 -179° | 23.2 |
| 3 | H9-N1-C2-C3 -55°; N1-C2-C3-C4 87°; C4-C5-B6-O7 178°; C5-B6-O7-H15 -180°; C5-B6-O8-H16 180° | 41.6 |

**NC[C@H]1C=C1C(=O)O**

| conformer | shape | ΔE (kJ/mol) |
| --- | --- | --- |
| 1 | H9-N1-C2-C3 172°; N1-C2-C3-C4 -123°; C4-C5-C6-O7 -43°; C5-C6-O8-H15 0°; hydrogen bond O8-H···N1 1.84 Å | 0.0 |
| 2 | H9-N1-C2-C3 70°; N1-C2-C3-C4 -48°; C4-C5-C6-O7 -74°; C5-C6-O8-H15 -5°; hydrogen bond O8-H···N1 1.85 Å | 2.7 |
| 3 | H9-N1-C2-C3 -180°; N1-C2-C3-C4 -145°; C4-C5-C6-O7 153°; C5-C6-O8-H15 179° | 12.3 |
| 4 | H9-N1-C2-C3 -66°; N1-C2-C3-C4 -143°; C4-C5-C6-O7 163°; C5-C6-O8-H15 179° | 12.8 |
| 5 | H9-N1-C2-C3 62°; N1-C2-C3-C4 -148°; C4-C5-C6-O7 -12°; C5-C6-O8-H15 -180° | 14.2 |

**NC[C@H]1C=C1C1CCC1**

| conformer | shape | ΔE (kJ/mol) |
| --- | --- | --- |
| 1 | H10-N1-C2-C3 55°; N1-C2-C3-C4 -143°; C4-C5-C6-C7 5° | 0.0 |
| 2 | H10-N1-C2-C3 54°; N1-C2-C3-C4 -151°; C4-C5-C6-C7 -2° | 1.5 |
| 3 | H10-N1-C2-C3 61°; N1-C2-C3-C4 85°; C4-C5-C6-C7 0° | 1.5 |
| 4 | H10-N1-C2-C3 -177°; N1-C2-C3-C4 -150°; C4-C5-C6-C7 -2° | 1.8 |
| 5 | H10-N1-C2-C3 -54°; N1-C2-C3-C4 85°; C4-C5-C6-C7 166° | 6.8 |